Conformers, computed (isolated molecules, atoms numbered as in the SMILES, hydrogens last, machine-learned potential, ±0.1 kcal/mol):

C=CC/C(CF)=N/O:

conformer: shape | energy above the lowest (kcal/mol)
1: C1-C2-C3-C4 -112°; C2-C3-C4-C5 72°; C3-C4-C5-F6 17°; C4-N7-O8-H16 178° | 0.00
2: C1-C2-C3-C4 -113°; C2-C3-C4-C5 -65°; C3-C4-C5-F6 -10°; C4-N7-O8-H16 -179° | 0.04
3: C1-C2-C3-C4 -20°; C2-C3-C4-C5 -73°; C3-C4-C5-F6 -10°; C4-N7-O8-H16 -178° | 0.34

C=CC/C(CF)=N\O:

1: C1-C2-C3-C4 114°; C2-C3-C4-C5 -92°; C3-C4-C5-F6 -60°; C4-N7-O8-H16 179° | 0.00
2: C1-C2-C3-C4 -13°; C2-C3-C4-C5 -86°; C3-C4-C5-F6 -60°; C4-N7-O8-H16 178° | 0.51
3: C1-C2-C3-C4 115°; C2-C3-C4-C5 94°; C3-C4-C5-F6 -52°; C4-N7-O8-H16 -179° | 1.09
4: C1-C2-C3-C4 -2°; C2-C3-C4-C5 -101°; C3-C4-C5-F6 55°; C4-N7-O8-H16 180° | 1.58

C1CC[C@H]2C[C@H]3CCCN[C@@H]3CC[C@H]2C1:

1: C5 on C4 axial; C13 on C14 equatorial; C5 on C6 equatorial; C12 on C11 equatorial | 0.00
2: differs in other angles | 1.37
3: differs in other angles | 3.34
4: differs in other angles | 5.03
5: differs in other angles | 6.75

O=C(O)c1ncc(Cc2nccc3c2CNCN3)cc1Br:

1: O1-C2-O3-H22 180°; O1-C2-C4-N5 180°; C6-C7-C8-C9 -129°; C7-C8-C9-N10 -94°; hydrogen bond O3-H···N5 1.91 Å | 0.00
2: O1-C2-O3-H22 -180°; O1-C2-C4-N5 180°; C6-C7-C8-C9 55°; C7-C8-C9-N10 -92°; hydrogen bond O3-H···N5 1.91 Å | 0.16
3: O1-C2-O3-H22 -180°; O1-C2-C4-N5 180°; C6-C7-C8-C9 -66°; C7-C8-C9-N10 92°; hydrogen bond O3-H···N5 1.91 Å | 0.25
4: O1-C2-O3-H22 180°; O1-C2-C4-N5 -179°; C6-C7-C8-C9 -80°; C7-C8-C9-N10 17°; hydrogen bond O3-H···N5 1.90 Å | 1.60